# Heats of reaction, computed (gas phase, 298.15 K, ±2 kJ/mol)

| reaction | type | reaction enthalpy (kJ/mol) |
| --- | --- | --- |
| O=[N+]([O-])CNC[N+](=O)[O-] + ClCl (chlorine) ⇌ O=[N+]([O-])CNC(Cl)[N+](=O)[O-] + Cl (hydrogen chloride) | chlorination of a saturated carbon | -105.5 |
| O=[N+]([O-])CNC[N+](=O)[O-] + 3 [H][H] (hydrogen) ⇌ NCNC[N+](=O)[O-] + 2 O (water) | reduction of the nitro group with hydrogen | -450.7 |
| OCCNCC(F)(F)F ⇌ C=CNCC(F)(F)F + O (water) | loss of water | 22.9 |
| OCCNCC(F)(F)F + C (methane) ⇌ CCNCCO + FC(F)F (fluoroform) | exchange of groups with methane | 33.4 |
| OCCNCC(F)(F)F + C (methane) ⇌ CC(F)(F)F + CNCCO | exchange of groups with methane | 7.0 |
| OCCNCC(F)(F)F + ClCl (chlorine) ⇌ OCC(Cl)NCC(F)(F)F + Cl (hydrogen chloride) | chlorination of a saturated carbon | -140.4 |
| OCCNCC1CC1 + ClCl (chlorine) ⇌ OC(Cl)CNCC1CC1 + Cl (hydrogen chloride) | chlorination of a saturated carbon | -148.2 |
| OCCNCC1CC1 ⇌ O=CCNCC1CC1 + [H][H] (hydrogen) | loss of hydrogen from the alcohol | 78.7 |
| OCCNCC1CC1 + [H][H] (hydrogen) ⇌ CC(C)CNCCO | opening of the three-membered ring with hydrogen | -155.4 |
| OCCNCC1CC1 + ClCl (chlorine) ⇌ OCCNC(Cl)C1CC1 + Cl (hydrogen chloride) | chlorination of a saturated carbon | -146.8 |
| OCCNCF + C (methane) ⇌ CCNCF + CO (methanol) | exchange of groups with methane | 29.4 |
| OCCNCF + ClCl (chlorine) ⇌ OC(Cl)CNCF + Cl (hydrogen chloride) | chlorination of a saturated carbon | -133.2 |
| OCCNCF + ClCl (chlorine) ⇌ OCCNC(F)Cl + Cl (hydrogen chloride) | chlorination of a saturated carbon | -123.9 |
| OCCNCF + C (methane) ⇌ CCO (ethanol) + CNCF | exchange of groups with methane | 24.1 |
| OCCNCO + C (methane) ⇌ CCNCO + CO (methanol) | exchange of groups with methane | 31.1 |
| OCCNCO ⇌ O=CNCCO + [H][H] (hydrogen) | loss of hydrogen from the alcohol | 4.2 |
| OCCNCO ⇌ O=CCNCO + [H][H] (hydrogen) | loss of hydrogen from the alcohol | 72.9 |
| OCCNCO + ClCl (chlorine) ⇌ OCCNC(O)Cl + Cl (hydrogen chloride) | chlorination of a saturated carbon | -136.6 |
| OCCNCS ⇌ C=CNCS + O (water) | loss of water | 21.2 |
| OCCNCS + C (methane) ⇌ CCNCS + CO (methanol) | exchange of groups with methane | 30.0 |
| OCCNCS + ClCl (chlorine) ⇌ OC(Cl)CNCS + Cl (hydrogen chloride) | chlorination of a saturated carbon | -142.3 |
| OCCNCS + C (methane) ⇌ CCO (ethanol) + CNCS | exchange of groups with methane | 25.0 |
| OCCNCc1ccccc1 ⇌ O=CCNCc1ccccc1 + [H][H] (hydrogen) | loss of hydrogen from the alcohol | 77.6 |
| OCCNCc1ccccc1 ⇌ C=CNCc1ccccc1 + O (water) | loss of water | 18.3 |
| OCCNCc1ccccc1 + ClCl (chlorine) ⇌ OCCNCc1ccc(Cl)cc1 + Cl (hydrogen chloride) | chlorination of the aromatic ring | -123.0 |
| OCCNCc1ccccc1 + C (methane) ⇌ CNCCO + Cc1ccccc1 (toluene) | exchange of groups with methane | 16.7 |
| OCNCBr + Cl (hydrogen chloride) ⇌ OCNCCl + Br (hydrogen bromide) | exchange of bromine for chlorine | 10.6 |
| OCNCBr ⇌ O=CNCBr + [H][H] (hydrogen) | loss of hydrogen from the alcohol | 33.8 |
| OCNCBr + N (ammonia) ⇌ NCNCO + Br (hydrogen bromide) | exchange of bromine for amino | 32.8 |
| OCNCBr + ClCl (chlorine) ⇌ OCNC(Cl)Br + Cl (hydrogen chloride) | chlorination of a saturated carbon | -99.3 |